**Acidities, calculated (isolated molecules, 298.15 K, ±0.5 kcal/mol)**

NCC1CCCC(C(F)(F)F)C1

ion formed: atom, deprotonation enthalpy (kcal/mol)
[NH-]CC1CCCC(C(F)(F)F)C1: N, 389.9

NCC1CCCC(C(N)=O)C1

[NH-]C(=O)C1CCCC(CN)C1: N, 357.2
NCC1CCC[C-](C(N)=O)C1: C, 372.1
[NH-]CC1CCCC(C(N)=O)C1: N, 381.0